## Calculated conformers (gas phase, atoms numbered as in the SMILES, hydrogens last, ±0.1 kcal/mol)

### CN1C[C@@H](C#CC(F)F)C[C@H](OC(F)(F)F)CC[C@@H]1N

{"conformer": "1", "shape": "C10-C11-O12-C13 121°; C11-O12-C13-F14 -62°; C18-C19-N20-H36 157°", "relative_energy_kcal_per_mol": 0.00}
{"conformer": "2", "shape": "C10-C11-O12-C13 67°; C11-O12-C13-F14 43°; C18-C19-N20-H36 177°", "relative_energy_kcal_per_mol": 0.27}
{"conformer": "3", "shape": "C10-C11-O12-C13 65°; C11-O12-C13-F14 162°; C18-C19-N20-H36 158°", "relative_energy_kcal_per_mol": 0.66}
{"conformer": "4", "shape": "C10-C11-O12-C13 69°; C11-O12-C13-F14 41°; C18-C19-N20-H36 42°", "relative_energy_kcal_per_mol": 1.94}
{"conformer": "5", "shape": "C10-C11-O12-C13 125°; C11-O12-C13-F14 -62°; C18-C19-N20-H36 -76°", "relative_energy_kcal_per_mol": 2.39}

### CN1C[C@@H](C#CC(F)F)C[C@H](OC(F)(F)F)CC[C@H]1N

{"conformer": "1", "shape": "C10-C11-O12-C13 105°; C11-O12-C13-F14 -58°; C18-C19-N20-H36 -161°", "relative_energy_kcal_per_mol": 0.00}
{"conformer": "2", "shape": "C10-C11-O12-C13 104°; C11-O12-C13-F14 -59°; C18-C19-N20-H36 -74°", "relative_energy_kcal_per_mol": 0.70}
{"conformer": "3", "shape": "C10-C11-O12-C13 107°; C11-O12-C13-F14 -59°; C18-C19-N20-H36 -177°", "relative_energy_kcal_per_mol": 1.95}
{"conformer": "4", "shape": "C10-C11-O12-C13 134°; C11-O12-C13-F14 -63°; C18-C19-N20-H36 -176°", "relative_energy_kcal_per_mol": 2.68}
{"conformer": "5", "shape": "C10-C11-O12-C13 164°; C11-O12-C13-F14 -165°; C18-C19-N20-H36 -177°", "relative_energy_kcal_per_mol": 3.27}

### O=C(Nc1ccns1)[C@@H]1C[C@@H](CSc2ccccc2)OC[C@@H]1Cl

{"conformer": "1", "shape": "O1-C2-N3-C4 -6°; C2-N3-C4-C5 -175°; O1-C2-C9-C10 74°; C10-C11-C12-S13 -97°; C11-C12-S13-C14 58°; C2 on C9 axial; C12 on C11 equatorial; Cl23 on C22 equatorial", "relative_energy_kcal_per_mol": 0.00}
{"conformer": "2", "shape": "O1-C2-N3-C4 5°; C2-N3-C4-C5 177°; O1-C2-C9-C10 166°; C10-C11-C12-S13 -65°; C11-C12-S13-C14 82°; C2 on C9 equatorial; C12 on C11 axial; Cl23 on C22 axial", "relative_energy_kcal_per_mol": 0.62}
{"conformer": "3", "shape": "O1-C2-N3-C4 4°; C2-N3-C4-C5 175°; O1-C2-C9-C10 30°; C10-C11-C12-S13 -173°; C11-C12-S13-C14 -82°; C2 on C9 axial; C12 on C11 equatorial; Cl23 on C22 equatorial", "relative_energy_kcal_per_mol": 2.38}
{"conformer": "4", "shape": "O1-C2-N3-C4 -1°; C2-N3-C4-C5 -179°; O1-C2-C9-C10 -175°; C10-C11-C12-S13 -64°; C11-C12-S13-C14 -65°; C2 on C9 equatorial; C12 on C11 axial; Cl23 on C22 axial", "relative_energy_kcal_per_mol": 3.27}
{"conformer": "5", "shape": "O1-C2-N3-C4 -1°; C2-N3-C4-C5 -179°; O1-C2-C9-C10 -103°; C10-C11-C12-S13 171°; C11-C12-S13-C14 167°; C2 on C9 equatorial; C12 on C11 axial; Cl23 on C22 axial", "relative_energy_kcal_per_mol": 5.41}

### O=C(Nc1ccns1)[C@@H]1C[C@@H](CSc2ccccc2)OC[C@H]1Cl

{"conformer": "1", "shape": "O1-C2-N3-C4 2°; C2-N3-C4-C5 179°; O1-C2-C9-C10 -7°; C10-C11-C12-S13 -67°; C11-C12-S13-C14 -65°", "relative_energy_kcal_per_mol": 0.00}
{"conformer": "2", "shape": "O1-C2-N3-C4 3°; C2-N3-C4-C5 -3°; O1-C2-C9-C10 56°; C10-C11-C12-S13 -65°; C11-C12-S13-C14 -62°; C2 on C9 equatorial; C12 on C11 axial; Cl23 on C22 equatorial", "relative_energy_kcal_per_mol": 0.36}
{"conformer": "3", "shape": "O1-C2-N3-C4 1°; C2-N3-C4-C5 178°; O1-C2-C9-C10 -101°; C10-C11-C12-S13 179°; C11-C12-S13-C14 -79°; hydrogen bond N3-H···O20 1.92 Å", "relative_energy_kcal_per_mol": 0.88}
{"conformer": "4", "shape": "O1-C2-N3-C4 3°; C2-N3-C4-C5 -5°; O1-C2-C9-C10 49°; C10-C11-C12-S13 172°; C11-C12-S13-C14 169°; C2 on C9 equatorial; C12 on C11 axial; Cl23 on C22 equatorial", "relative_energy_kcal_per_mol": 1.83}
{"conformer": "5", "shape": "O1-C2-N3-C4 2°; C2-N3-C4-C5 -3°; O1-C2-C9-C10 25°; C10-C11-C12-S13 57°; C11-C12-S13-C14 78°; C2 on C9 axial; C12 on C11 equatorial; Cl23 on C22 axial", "relative_energy_kcal_per_mol": 2.40}

### O=C(Nc1ccns1)[C@@H]1C[C@H](CSc2ccccc2)OC[C@@H]1Cl

{"conformer": "1", "shape": "O1-C2-N3-C4 -2°; C2-N3-C4-C5 -179°; O1-C2-C9-C10 -174°; C10-C11-C12-S13 63°; C11-C12-S13-C14 62°; C2 on C9 equatorial; C12 on C11 equatorial; Cl23 on C22 axial", "relative_energy_kcal_per_mol": 0.00}
{"conformer": "2", "shape": "O1-C2-N3-C4 -2°; C2-N3-C4-C5 1°; O1-C2-C9-C10 -176°; C10-C11-C12-S13 59°; C11-C12-S13-C14 59°; C2 on C9 equatorial; C12 on C11 equatorial; Cl23 on C22 axial", "relative_energy_kcal_per_mol": 2.51}
{"conformer": "3", "shape": "O1-C2-N3-C4 -3°; C2-N3-C4-C5 -177°; O1-C2-C9-C10 -168°; C10-C11-C12-S13 -63°; C11-C12-S13-C14 163°; C2 on C9 equatorial; C12 on C11 equatorial; Cl23 on C22 axial", "relative_energy_kcal_per_mol": 2.95}
{"conformer": "4", "shape": "O1-C2-N3-C4 1°; C2-N3-C4-C5 178°; O1-C2-C9-C10 -66°; C10-C11-C12-S13 176°; C11-C12-S13-C14 -127°; C2 on C9 equatorial; C12 on C11 equatorial; Cl23 on C22 axial", "relative_energy_kcal_per_mol": 3.48}
{"conformer": "5", "shape": "O1-C2-N3-C4 2°; C2-N3-C4-C5 179°; O1-C2-C9-C10 3°; C10-C11-C12-S13 -55°; C11-C12-S13-C14 90°; C2 on C9 equatorial; C12 on C11 equatorial; Cl23 on C22 axial", "relative_energy_kcal_per_mol": 3.74}

### CCc1cccc2ccc(S(C)(=O)=O)cc12

{"conformer": "1", "shape": "C1-C2-C3-C4 101°; C9-C10-S11-C12 80°", "relative_energy_kcal_per_mol": 0.00}
{"conformer": "2", "shape": "C1-C2-C3-C4 -100°; C9-C10-S11-C12 81°", "relative_energy_kcal_per_mol": 0.07}
{"conformer": "3", "shape": "C1-C2-C3-C4 0°; C9-C10-S11-C12 -82°", "relative_energy_kcal_per_mol": 0.52}